## Calculated enthalpies of homolysis (gas phase, 298.15 K, from a machine-learned potential, ±2 kJ/mol)

### CC(=O)c1c[nH]c(C(=O)O)n1

| bond | radicals formed | enthalpy of homolysis (kJ/mol) |
| --- | --- | --- |
| C-C | methyl radical, [CH3] + O=[C]c1c[nH]c(C(=O)O)n1 | 369.4 |
| C-H | [CH2]C(=O)c1c[nH]c(C(=O)O)n1 + hydrogen atom, [H] | 401.3 |
| N-H | CC(=O)C1=C[N]C(C(=O)O)=N1 + hydrogen atom, [H] | 439.0 |
| C-C | acetyl radical, C[C]=O + O=C(O)c1n[c]c[nH]1 | 439.6 |
| C-O | CC(=O)c1c[nH]c([C]=O)n1 + hydroxyl radical, [OH] | 468.3 |
| C-C | CC(=O)c1c[nH][c]n1 + O=[C]O | 468.7 |
| O-H | CC(=O)c1c[nH]c(C([O])=O)n1 + hydrogen atom, [H] | 475.0 |
| C-H | CC(=O)c1[c][nH]c(C(=O)O)n1 + hydrogen atom, [H] | 512.1 |

### CC(=O)c1c[nH]c(C(C)C)n1

| bond | radicals formed | enthalpy of homolysis (kJ/mol) |
| --- | --- | --- |
| C-C | C[CH]c1nc(C(C)=O)c[nH]1 + methyl radical, [CH3] | 320.2 |
| C-C | methyl radical, [CH3] + CC(C)c1nc([C]=O)c[nH]1 | 366.3 |
| C-H | C[C](C)c1nc(C(C)=O)c[nH]1 + hydrogen atom, [H] | 374.5 |
| N-H | CC(=O)C1=C[N]C(C(C)C)=N1 + hydrogen atom, [H] | 396.5 |
| C-H | [CH2]C(=O)c1c[nH]c(C(C)C)n1 + hydrogen atom, [H] | 400.9 |
| C-H | [CH2]C(C)c1nc(C(C)=O)c[nH]1 + hydrogen atom, [H] | 424.7 |
| C-C | acetyl radical, C[C]=O + CC(C)c1n[c]c[nH]1 | 442.0 |
| C-C | CC(=O)c1c[nH][c]n1 + isopropyl radical, C[CH]C | 451.9 |
| C-H | CC(=O)c1[c][nH]c(C(C)C)n1 + hydrogen atom, [H] | 508.4 |

### CC(=O)c1c[nH]c(C(F)(F)F)n1

| bond | radicals formed | enthalpy of homolysis (kJ/mol) |
| --- | --- | --- |
| C-C | methyl radical, [CH3] + O=[C]c1c[nH]c(C(F)(F)F)n1 | 371.3 |
| C-H | [CH2]C(=O)c1c[nH]c(C(F)(F)F)n1 + hydrogen atom, [H] | 400.7 |
| N-H | CC(=O)C1=C[N]C(C(F)(F)F)=N1 + hydrogen atom, [H] | 419.4 |
| C-C | acetyl radical, C[C]=O + FC(F)(F)c1n[c]c[nH]1 | 440.9 |
| C-C | CC(=O)c1c[nH][c]n1 + F[C](F)F | 466.8 |
| C-F | CC(=O)c1c[nH]c([C](F)F)n1 + fluorine atom, [F] | 500.7 |
| C-H | CC(=O)c1[c][nH]c(C(F)(F)F)n1 + hydrogen atom, [H] | 511.9 |